# Isomers of C80 with a closed shell and no touching pentagons (±4 kcal/mol), computed

cage,pairs of pentagons that share an edge,roundness (shortest over longest axis),energy above the lowest C80 cage with a closed shell and no touching pentagons (kcal/mol)
C80 no. 5,0,0.92,8.0
C80 no. 1,0,0.78,0.3
C80 no. 4,0,0.83,11.2
C80 no. 2,0,0.80,0.0